# Conformers (computed, gas phase, atoms numbered as in the SMILES, hydrogens last, machine-learned potential, ±0.1 kcal/mol)

## C=Cc1nnc2nc(C(F)(F)F)oc2n1

conformer	shape	relative energy (kcal/mol)
1	C1-C2-C3-N4 -179°; N7-C8-C9-F10 -1°	0.00
2	C1-C2-C3-N4 1°; N7-C8-C9-F10 0°	0.55

## C=Cc1nncc(Oc2nnn[nH]2)c1C(C)=O

conformer	shape	relative energy (kcal/mol)
1	C1-C2-C3-N4 16°; C6-C7-O8-C9 -133°; C7-O8-C9-N10 21°; C7-C14-C15-C16 -126°	0.00
2	C1-C2-C3-N4 -144°; C6-C7-O8-C9 -130°; C7-O8-C9-N10 25°; C7-C14-C15-C16 -121°	0.13
3	C1-C2-C3-N4 -14°; C6-C7-O8-C9 -78°; C7-O8-C9-N10 104°; C7-C14-C15-C16 113°; hydrogen bond N13-H···O17 2.04 Å	0.76
4	C1-C2-C3-N4 -149°; C6-C7-O8-C9 78°; C7-O8-C9-N10 -101°; C7-C14-C15-C16 -111°; hydrogen bond N13-H···O17 2.05 Å	0.77
5	C1-C2-C3-N4 3°; C6-C7-O8-C9 -63°; C7-O8-C9-N10 -15°; C7-C14-C15-C16 -50°	2.02

## C=Cc1nncc([P@](C)CP(C)C)c1[N+](=O)[O-]

conformer	shape	relative energy (kcal/mol)
1	C1-C2-C3-N4 -3°; C6-C7-P8-C9 10°; C7-P8-C10-P11 42°; P8-C10-P11-C12 -92°; C7-C14-N15-O16 122°	0.00
2	C1-C2-C3-N4 -2°; C6-C7-P8-C9 10°; C7-P8-C10-P11 -176°; P8-C10-P11-C12 79°; C7-C14-N15-O16 121°	0.27
3	C1-C2-C3-N4 5°; C6-C7-P8-C9 -23°; C7-P8-C10-P11 -178°; P8-C10-P11-C12 179°; C7-C14-N15-O16 -122°	0.74
4	C1-C2-C3-N4 2°; C6-C7-P8-C9 -150°; C7-P8-C10-P11 -66°; P8-C10-P11-C12 -177°; C7-C14-N15-O16 -106°	1.86

## C=Cc1nncc(Sc2nn[nH]n2)c1C(F)(F)C(N)=O

conformer	shape	relative energy (kcal/mol)
1	C1-C2-C3-N4 -25°; C6-C7-S8-C9 -96°; C7-S8-C9-N10 -146°; C7-C14-C15-F16 169°; C14-C15-C18-N19 139°	0.00
2	C1-C2-C3-N4 -17°; C6-C7-S8-C9 -34°; C7-S8-C9-N10 -70°; C7-C14-C15-F16 141°; C14-C15-C18-N19 80°	0.13
3	C1-C2-C3-N4 -28°; C6-C7-S8-C9 -85°; C7-S8-C9-N10 40°; C7-C14-C15-F16 174°; C14-C15-C18-N19 145°	1.15
4	C1-C2-C3-N4 26°; C6-C7-S8-C9 -90°; C7-S8-C9-N10 -172°; C7-C14-C15-F16 -39°; C14-C15-C18-N19 -125°	1.54
5	C1-C2-C3-N4 22°; C6-C7-S8-C9 -94°; C7-S8-C9-N10 16°; C7-C14-C15-F16 -32°; C14-C15-C18-N19 -100°	1.84

## C=Cc1nncc2c(SC[C@H]3N[C@H]3C(=O)OC)ccnc12

conformer	shape	relative energy (kcal/mol)
1	C1-C2-C3-N4 2°; C7-C8-S9-C10 -87°; C8-S9-C10-C11 82°; S9-C10-C11-N12 -172°; N12-C13-C14-O15 24°	0.00
2	C1-C2-C3-N4 0°; C7-C8-S9-C10 168°; C8-S9-C10-C11 -86°; S9-C10-C11-N12 76°; N12-C13-C14-O15 18°	1.87
3	C1-C2-C3-N4 3°; C7-C8-S9-C10 -175°; C8-S9-C10-C11 177°; S9-C10-C11-N12 76°; N12-C13-C14-O15 17°	2.45
4	C1-C2-C3-N4 -1°; C7-C8-S9-C10 -70°; C8-S9-C10-C11 -72°; S9-C10-C11-N12 79°; N12-C13-C14-O15 16°	2.78

## C=Cc1nncc2ncncc12

conformer	shape	relative energy (kcal/mol)
1	C1-C2-C3-N4 0°	0.00
2	C1-C2-C3-N4 144°	0.81